## Computed conformers of C=CCC(C)(C)C(C)C (isolated molecules, atoms numbered as in the SMILES, hydrogens last, machine-learned potential, ±0.1 kcal/mol)

conformer	shape	ΔE (kcal/mol)
1	C1-C2-C3-C4 -121°; C2-C3-C4-C5 -63°; C3-C4-C7-C8 59°	0.00
2	C1-C2-C3-C4 112°; C2-C3-C4-C5 176°; C3-C4-C7-C8 53°	0.08
3	C1-C2-C3-C4 -115°; C2-C3-C4-C5 -54°; C3-C4-C7-C8 71°	0.64
4	C1-C2-C3-C4 -115°; C2-C3-C4-C5 -60°; C3-C4-C7-C8 62°	0.66
5	C1-C2-C3-C4 -129°; C2-C3-C4-C5 -179°; C3-C4-C7-C8 -80°	1.46